Computed electron affinities of radicals (gas phase, 298.15 K, machine-learned potential, ±2 kJ/mol)

radical: anion, electron affinity (kJ/mol)
CCN1CCC(C(F)(F)F)[CH]C1=O: CCN1CCC(C(F)(F)F)[CH-]C1=O, 181
Cn1ncc([NH])n1: Cn1ncc([NH-])n1, 153
C=CC([CH]C(N)=O)CN: C=CC([CH-]C(N)=O)CN, 176
C=CC(CN)CC([NH])=O: C=CC(CN)CC([NH-])=O, 299
CCC([NH])(O)Cc1ccc([N+](=O)[O-])cc1: CCC([NH-])(O)Cc1ccc([N+](=O)[O-])cc1, 196
CCC(N)([O])Cc1ccc([N+](=O)[O-])cc1: CCC(N)([O-])Cc1ccc([N+](=O)[O-])cc1, 269